**Bond dissociation enthalpies, calculated (isolated molecules, 298.15 K, some bonds left out, machine-learned potential, ±0.4 kcal/mol)**

Nc1cnon1:

bond	radicals formed	bond dissociation enthalpy (kcal/mol)
C-H	Nc1[c]non1 + [H]	119.2
C-N	[NH2] + [c]1cnon1	111.9
N-H	[NH]c1cnon1 + [H]	94.7

Nc1cnsc1:

bond	radicals formed	bond dissociation enthalpy (kcal/mol)
C-H	Nc1[c]snc1 + [H]	117.5
C-H	Nc1[c]nsc1 + [H]	110.6
C-N	[NH2] + [c]1cnsc1	104.6
N-H	[NH]c1cnsc1 + [H]	89.5

Nc1cnsc1B(O)O:

bond	radicals formed	bond dissociation enthalpy (kcal/mol)
B-O	Nc1cnsc1[B]O + [OH]	146.4
C-B	Nc1[c]snc1 + O[B]O	126.3
C-H	Nc1[c]nsc1B(O)O + [H]	110.6
C-N	[NH2] + OB(O)c1[c]cns1	104.3
N-H	[NH]c1cnsc1B(O)O + [H]	94.0